Computed positions (Å), relaxed molecules. Atoms in the order of the SMILES, hydrogens last

24
C7H11F3O3
C 1.759 -0.654 -2.689
C 1.627 -1.144 -1.455
C 2.790 -1.571 -0.613
C 0.266 -1.302 -0.839
O 0.151 -0.624 0.416
C 0.221 0.760 0.302
O -0.912 1.304 -0.354
C -2.090 1.129 0.337
O -2.136 2.053 1.444
C -2.499 1.533 2.619
F -1.652 0.591 3.052
F -3.710 0.960 2.573
F -2.532 2.501 3.517
H 0.896 -0.341 -3.261
H 2.730 -0.564 -3.158
H 2.823 -1.002 0.316
H 3.731 -1.434 -1.141
H 2.696 -2.622 -0.334
H -0.505 -0.953 -1.527
H 0.078 -2.348 -0.601
H 0.295 1.147 1.316
H 1.065 1.080 -0.306
H -2.193 0.112 0.716
H -2.900 1.389 -0.335

Bonds of each atom but hydrogen, with their lengths:
C1: C2 1.334, H14 1.082, H15 1.082
C2: C1 1.334, C3 1.498, C4 1.502
C3: C2 1.498, H16 1.090, H17 1.088, H18 1.091
C4: C2 1.502, O5 1.431, H19 1.091, H20 1.089
O5: C4 1.431, C6 1.390
C6: O5 1.390, O7 1.418, H21 1.088, H22 1.088
O7: C6 1.418, C8 1.377
C8: O7 1.377, O9 1.443, H23 1.090, H24 1.084
O9: C8 1.443, C10 1.335
C10: O9 1.335, F11 1.339, F12 1.341, F13 1.321
F11: C10 1.339
F12: C10 1.341
F13: C10 1.321

Double bond: C1=C2

SMILES: C=C(C)COCOCOC(F)(F)F


27
C9H16O2
O -0.217 -2.273 1.764
C -0.744 -1.298 1.277
C -0.016 -0.020 0.961
C -0.033 0.886 2.203
C 0.450 0.191 3.473
O 1.674 -0.495 3.287
C -0.628 0.668 -0.253
C -0.444 -0.132 -1.526
C 0.987 -0.298 -2.089
C 0.393 -0.158 -3.509
C -0.848 0.506 -2.874
H -1.833 -1.301 1.077
H 1.022 -0.288 0.757
H 0.605 1.745 1.987
H -1.045 1.269 2.373
H 0.623 0.933 4.250
H -0.317 -0.495 3.841
H 1.466 -1.323 2.841
H -0.163 1.650 -0.378
H -1.693 0.849 -0.070
H -0.915 -1.115 -1.433
H 1.601 0.566 -1.831
H 1.532 -1.208 -1.848
H 0.958 0.415 -4.240
H 0.150 -1.131 -3.931
H -1.827 0.268 -3.282
H -0.734 1.591 -2.829

Bonds of each atom but hydrogen, with their lengths:
O1: C2 1.211
C2: O1 1.211, C3 1.504, H12 1.107
C3: C2 1.504, C4 1.537, C7 1.524, H13 1.091
C4: C3 1.537, C5 1.526, H14 1.092, H15 1.095
C5: C4 1.526, O6 1.415, H16 1.088, H17 1.093
O6: C5 1.415, H18 0.963
C7: C3 1.524, C8 1.515, H19 1.094, H20 1.096
C8: C7 1.515, C9 1.547, C11 1.545, H21 1.094
C9: C8 1.547, C10 1.546, H22 1.091, H23 1.088
C10: C9 1.546, C11 1.544, H24 1.087, H25 1.088
C11: C8 1.545, C10 1.544, H26 1.087, H27 1.092

Double bond: O1=C2

C3 [C@H]: H13, C4, C7 anticlockwise seen from C2

SMILES: O=C[C@H](CCO)CC1CCC1


21
C9H10O2
C -0.588 2.054 2.075
C -0.054 1.093 1.582
C 0.579 -0.068 0.945
C -0.151 -1.339 1.313
C -0.911 -2.023 0.457
C -1.169 -1.591 -0.956
C -0.742 -0.149 -1.198
C 0.630 0.090 -0.589
C 1.196 1.432 -0.976
O 0.662 2.249 -1.676
O 2.423 1.621 -0.443
H -1.058 2.900 2.513
H 1.603 -0.129 1.317
H -0.031 -1.683 2.333
H -1.378 -2.940 0.793
H -0.639 -2.261 -1.639
H -2.230 -1.710 -1.183
H -0.725 0.082 -2.261
H -1.452 0.538 -0.733
H 1.332 -0.666 -0.956
H 2.704 2.502 -0.720

Bonds of each atom but hydrogen, with their lengths:
C1: C2 1.205, H12 1.062
C2: C1 1.205, C3 1.468
C3: C2 1.468, C4 1.511, C8 1.543, H13 1.091
C4: C3 1.511, C5 1.333, H14 1.083
C5: C4 1.333, C6 1.500, H15 1.083
C6: C5 1.500, C7 1.523, H16 1.094, H17 1.092
C7: C6 1.523, C8 1.520, H18 1.088, H19 1.092
C8: C3 1.543, C7 1.520, C9 1.507, H20 1.095
C9: C8 1.507, O10 1.201, O11 1.351
O10: C9 1.201
O11: C9 1.351, H21 0.965

Double bonds: C4=C5, C9=O10
Triple bond: C1#C2

SMILES: C#C[C@H]1C=CCC[C@H]1C(=O)O


14
C5H7NO
C -0.902 -2.088 -1.106
O -0.725 -0.964 -0.256
C 0.573 -0.665 0.000
C 0.935 0.474 0.588
C -0.052 1.530 0.997
C 0.313 2.846 0.468
N 0.618 3.880 0.050
H -1.970 -2.259 -1.177
H -0.420 -2.972 -0.684
H -0.498 -1.890 -2.099
H 1.301 -1.416 -0.285
H 1.983 0.638 0.784
H -0.110 1.612 2.083
H -1.046 1.271 0.635

Bonds of each atom but hydrogen, with their lengths:
C1: O2 1.420, H8 1.084, H9 1.092, H10 1.090
O2: C1 1.420, C3 1.356
C3: O2 1.356, C4 1.332, H11 1.084
C4: C3 1.332, C5 1.502, H12 1.079
C5: C4 1.502, C6 1.465, H13 1.091, H14 1.089
C6: C5 1.465, N7 1.156
N7: C6 1.156

Double bond: C3=C4
Triple bond: C6#N7

C3=C4 Z: O2 and C5 on the same side

SMILES: CO/C=C\CC#N


18
C6H7FO4
O -2.563 -0.387 -0.577
C -1.888 0.565 -0.875
O -2.290 1.502 -1.750
C -0.518 0.865 -0.333
C -0.072 -0.190 0.667
C 0.290 -1.511 -0.013
O 1.653 -1.355 -0.466
C 2.263 -0.367 0.227
O 3.378 -0.001 0.025
C 1.278 0.158 1.268
F 1.470 1.491 1.504
H -3.169 1.238 -2.051
H 0.174 0.938 -1.175
H -0.541 1.855 0.123
H -0.841 -0.338 1.421
H -0.322 -1.731 -0.880
H 0.249 -2.350 0.680
H 1.445 -0.382 2.203

Bonds of each atom but hydrogen, with their lengths:
O1: C2 1.204
C2: O1 1.204, O3 1.344, C4 1.504
O3: C2 1.344, H12 0.966
C4: C2 1.504, C5 1.521, H13 1.092, H14 1.090
C5: C4 1.521, C6 1.529, C10 1.518, H15 1.087
C6: C5 1.529, O7 1.445, H16 1.084, H17 1.089
O7: C6 1.445, C8 1.352
C8: O7 1.352, O9 1.191, C10 1.526
O9: C8 1.191
C10: C5 1.518, C8 1.526, F11 1.367, H18 1.093
F11: C10 1.367

Double bonds: O1=C2, C8=O9

SMILES: O=C(O)C[C@H]1COC(=O)[C@H]1F


13
C4H7BrS
C -0.007 1.117 -1.905
S 1.115 -0.013 -1.064
C -0.031 -0.753 0.059
C 0.498 -1.227 1.390
C -0.460 -0.086 1.339
Br 0.130 1.667 1.798
H -0.804 0.569 -2.403
H 0.579 1.649 -2.652
H -0.423 1.831 -1.198
H -0.796 -1.360 -0.408
H 0.150 -2.173 1.779
H 1.528 -0.982 1.605
H -1.478 -0.240 1.660

Bonds of each atom but hydrogen, with their lengths:
C1: S2 1.801, H7 1.088, H8 1.088, H9 1.088
S2: C1 1.801, C3 1.767
C3: S2 1.767, C4 1.509, C5 1.506, H10 1.082
C4: C3 1.509, C5 1.491, H11 1.080, H12 1.080
C5: C3 1.506, C4 1.491, Br6 1.906, H13 1.078
Br6: C5 1.906

SMILES: CS[C@H]1C[C@H]1Br


19
C8H9FS
F -0.994 2.416 0.638
C -0.529 1.420 1.494
C 0.907 1.135 1.215
C 1.449 -0.215 1.593
C 1.300 0.150 0.141
C 0.273 -0.514 -0.695
C -0.633 0.057 -1.547
C -1.435 -0.900 -2.226
C -1.126 -2.184 -1.877
S 0.139 -2.231 -0.726
H -0.667 1.785 2.511
H -1.144 0.535 1.337
H 1.569 1.979 1.345
H 0.744 -0.934 1.987
H 2.441 -0.269 2.011
H 2.221 0.389 -0.375
H -0.728 1.125 -1.662
H -2.210 -0.647 -2.933
H -1.576 -3.096 -2.230

Bonds of each atom but hydrogen, with their lengths:
F1: C2 1.393
C2: F1 1.393, C3 1.490, H11 1.089, H12 1.089
C3: C2 1.490, C4 1.503, C5 1.509, H13 1.080
C4: C3 1.503, C5 1.505, H14 1.081, H15 1.078
C5: C3 1.509, C4 1.505, C6 1.481, H16 1.082
C6: C5 1.481, C7 1.368, S10 1.722
C7: C6 1.368, C8 1.421, H17 1.078
C8: C7 1.421, C9 1.366, H18 1.079
C9: C8 1.366, S10 1.711, H19 1.077
S10: C6 1.722, C9 1.711

Aromatic bonds: C6:C7, C6:S10, C7:C8, C8:C9, C9:S10

SMILES: FC[C@H]1C[C@H]1c1cccs1


24
C8H14OSi
C -1.840 1.612 1.590
C -0.357 1.364 1.640
O 0.246 1.240 2.683
C 0.356 1.239 0.301
C 0.263 -0.188 -0.192
C -0.505 -0.541 -1.238
Si -1.484 0.607 -2.319
C 1.109 -1.134 0.580
C 2.466 -1.503 0.016
C 1.378 -2.534 0.121
H -2.318 0.900 0.918
H -2.024 2.607 1.184
H -2.263 1.540 2.587
H -0.091 1.927 -0.419
H 1.401 1.507 0.455
H -0.538 -1.596 -1.487
H -2.010 -0.154 -3.466
H -2.627 1.211 -1.598
H -0.647 1.718 -2.822
H 1.097 -0.972 1.650
H 3.299 -1.557 0.699
H 2.694 -1.129 -0.971
H 0.925 -2.868 -0.799
H 1.470 -3.293 0.882

Bonds of each atom but hydrogen, with their lengths:
C1: C2 1.504, H11 1.090, H12 1.090, H13 1.085
C2: C1 1.504, O3 1.211, C4 1.522
O3: C2 1.211
C4: C2 1.522, C5 1.513, H14 1.092, H15 1.090
C5: C4 1.513, C6 1.345, C8 1.485
C6: C5 1.345, Si7 1.856, H16 1.084
Si7: C6 1.856, H17 1.474, H18 1.480, H19 1.479
C8: C5 1.485, C9 1.515, C10 1.498, H20 1.082
C9: C8 1.515, C10 1.503, H21 1.079, H22 1.080
C10: C8 1.498, C9 1.503, H23 1.079, H24 1.079

Double bonds: C2=O3, C5=C6

C5=C6 E: C8 and Si7 on opposite sides

SMILES: CC(=O)C/C(=C\[SiH3])C1CC1